Geometry (computed, isolated molecules, Å, at the energy minimum):

17
C5H10OSi
C -0.424 1.115 -0.406
C -1.272 1.699 0.403
H -0.881 2.783 2.901
C 0.435 0.496 -1.177
H 1.346 1.015 -1.455
C 0.261 -0.923 -1.650
H 0.049 0.597 2.488
H 2.233 -1.559 -1.056
H -2.069 2.301 -0.024
H 1.078 -2.879 -1.264
H 0.877 -1.007 0.813
Si -1.105 1.483 2.239
H -0.769 -1.242 -1.496
H -2.327 0.881 2.806
C 1.193 -1.862 -0.894
H 0.482 -0.986 -2.717
O 0.894 -1.912 0.488

Structure: OCCC=C=C[SiH3]

23
C8H13NS
N -1.219 4.912 1.069
C 0.023 -0.689 -0.263
S 0.917 -4.656 0.037
H -0.235 4.784 1.269
H 0.551 -0.431 -1.176
H -1.231 0.007 1.276
C 2.562 -5.088 -0.560
C 0.147 -2.048 0.207
H -0.374 -2.314 1.120
C 0.867 -2.981 -0.440
C -0.697 0.262 0.366
C -0.806 1.625 -0.104
H 1.404 -2.727 -1.348
H -1.337 5.868 0.761
H -1.071 4.079 -0.915
H -2.050 2.345 1.431
H 3.329 -4.557 -0.003
H -2.681 4.202 -0.210
H 2.649 -4.869 -1.622
H 2.683 -6.158 -0.409
C -1.523 2.577 0.511
H -0.271 1.875 -1.016
C -1.636 3.982 0.019

Structure: CS/C=C/C=C/C=C/CN